Geometry, computed (gas phase, Å, at the energy minimum):

35
C15H18O2
C 1.498 2.725 -3.127
H 0.648 -3.429 2.368
C 1.120 3.887 -2.465
C 0.334 3.799 -1.311
O -1.308 -3.006 4.609
H 0.161 -0.773 -1.666
H -0.786 -5.410 5.197
H 0.040 4.713 -0.817
C 1.088 1.490 -2.626
C -0.062 2.567 -0.830
C -0.074 0.049 -0.996
O 1.456 5.145 -2.857
C -0.445 -3.359 2.410
H -2.857 -2.689 1.258
C -2.267 -1.803 1.443
C -0.859 -3.790 3.803
C -0.913 -1.981 2.050
H -2.834 -0.924 1.710
H -0.816 -4.095 1.691
H 2.402 6.319 -4.179
H -0.588 -1.198 2.721
C -0.665 -0.239 0.171
H -0.807 -2.381 -0.121
C -1.030 -1.599 0.594
H -0.899 0.554 0.874
H 3.202 4.756 -3.908
H -1.436 -5.828 3.599
H 1.720 4.842 -4.892
C 0.313 1.378 -1.475
H 2.100 2.760 -4.022
C -0.677 -5.251 4.128
H 1.388 0.590 -3.148
H 0.295 -5.606 3.788
C 2.240 5.258 -4.028
H -0.681 2.530 0.055
SMILES: COc1ccc(/C=C/[C@@H]2C[C@H]2CC(C)=O)cc1

35
C15H18O2
O 0.533 1.882 1.703
H 0.648 -3.448 -1.499
H -4.532 -3.768 2.367
C -1.766 -1.562 0.843
C 0.379 2.706 -2.453
C 2.891 2.135 1.906
H 3.462 3.061 1.839
H -2.412 -1.021 1.516
C -1.942 -2.922 0.611
H -0.784 0.961 -1.741
H 3.470 1.358 1.405
H -0.578 0.165 0.443
C -1.063 -3.599 -0.237
C 1.593 2.932 -0.161
C -0.725 -0.881 0.214
H -0.470 3.115 -2.980
H 2.234 0.730 -2.243
H 2.140 -1.478 -1.506
C 0.210 1.388 -1.739
H 2.484 2.595 -0.695
C 1.267 -0.860 -1.325
H 1.336 2.879 -2.927
H 2.738 1.857 2.944
H -0.563 3.023 -0.484
C 1.313 0.406 -1.771
C -3.827 -3.014 2.033
H 1.736 4.004 0.011
H -4.362 -2.221 1.509
O -2.925 -3.678 1.171
C 1.566 2.272 1.204
C -0.031 -2.913 -0.848
H -1.208 -4.657 -0.398
C 0.346 2.680 -0.956
H -3.310 -2.591 2.896
C 0.151 -1.536 -0.652
SMILES: COc1ccc(/C=C\[C@@H]2C[C@@H]2CC(C)=O)cc1